## Conformers, calculated (gas phase, atoms numbered as in the SMILES, hydrogens last, ±0.4 kJ/mol)

### CC/C=C(/C(F)F)C1CC1

conformer: shape, energy above the lowest (kJ/mol)
1: C1-C2-C3-C4 117°; C3-C4-C5-F6 -126°; C3-C4-C8-C9 -51°, 0.00
2: C1-C2-C3-C4 129°; C3-C4-C5-F6 -113°; C3-C4-C8-C9 50°, 0.89
3: C1-C2-C3-C4 -120°; C3-C4-C5-F6 -127°; C3-C4-C8-C9 -53°, 0.97
4: C1-C2-C3-C4 -118°; C3-C4-C5-F6 11°; C3-C4-C8-C9 56°, 3.96
5: C1-C2-C3-C4 -119°; C3-C4-C5-F6 105°; C3-C4-C8-C9 -129°, 4.98

### CC/C=C(/C)C1CC1

1: C1-C2-C3-C4 -117°; C3-C4-C6-C7 50°, 0.00
2: C1-C2-C3-C4 -129°; C3-C4-C6-C7 -48°, 1.00
3: C1-C2-C3-C4 -110°; C3-C4-C6-C7 32°, 10.11

### CC/C=C(/N)C1CC1

1: C1-C2-C3-C4 -123°; C3-C4-N5-H15 142°; C3-C4-C6-C7 -118°, 0.00
2: C1-C2-C3-C4 -113°; C3-C4-N5-H15 19°; C3-C4-C6-C7 69°, 1.18
3: C1-C2-C3-C4 119°; C3-C4-N5-H15 146°; C3-C4-C6-C7 71°, 1.96
4: C1-C2-C3-C4 104°; C3-C4-N5-H15 -140°; C3-C4-C6-C7 42°, 13.09

### CC/C=C(\N)C1CC1

1: C1-C2-C3-C4 -83°; C3-C4-N5-H15 -146°; C3-C4-C6-C7 29°, 0.00
2: C1-C2-C3-C4 148°; C3-C4-N5-H15 23°; C3-C4-C6-C7 -30°, 2.01
3: C1-C2-C3-C4 -85°; C3-C4-N5-H15 -143°; C3-C4-C6-C7 -140°, 2.76
4: C1-C2-C3-C4 -89°; C3-C4-N5-H15 162°; C3-C4-C6-C7 31°, 3.09
5: C1-C2-C3-C4 115°; C3-C4-N5-H15 29°; C3-C4-C6-C7 101°, 3.54

### CC/C=C(/OC)C1CC1

1: C1-C2-C3-C4 117°; C3-C4-O5-C6 -1°; C3-C4-C7-C8 -125°, 0.00
2: C1-C2-C3-C4 -111°; C3-C4-O5-C6 -1°; C3-C4-C7-C8 -135°, 1.32
3: C1-C2-C3-C4 -108°; C3-C4-O5-C6 0°; C3-C4-C7-C8 -43°, 10.19
4: C1-C2-C3-C4 115°; C3-C4-O5-C6 -130°; C3-C4-C7-C8 -129°, 11.55
5: C1-C2-C3-C4 -119°; C3-C4-O5-C6 -129°; C3-C4-C7-C8 -132°, 12.46

### CC/C=C(/[SiH3])C1CC1

1: C1-C2-C3-C4 -83°; C3-C4-C6-C7 126°, 0.00
2: C1-C2-C3-C4 -117°; C3-C4-C6-C7 128°, 0.97
3: C1-C2-C3-C4 121°; C3-C4-C6-C7 129°, 1.88
4: C1-C2-C3-C4 -115°; C3-C4-C6-C7 -153°, 2.33
5: C1-C2-C3-C4 -109°; C3-C4-C6-C7 -42°, 11.62